Tautomers (computed, isolated molecules, 298.15 K, ±0.5 kcal/mol)

| tautomer A | tautomer B | ΔH (A to B) (kcal/mol) | ΔG (A to B) (kcal/mol) |
| --- | --- | --- | --- |
| CC(O)=C(O)c1ccc(C(F)(F)F)cc1 | CC(=O)C(O)c1ccc(C(F)(F)F)cc1 | -7.6 | -8.0 |
| CC(O)C(=O)c1ccc(C(F)(F)F)cc1 | CC(=O)C(O)c1ccc(C(F)(F)F)cc1 | -0.4 | -0.9 |
| C=C(O)C(O)c1ccc(C(F)(F)F)cc1 | CC(=O)C(O)c1ccc(C(F)(F)F)cc1 | -13.9 | -14.3 |
| CC(O)=C(O)c1ccc(C)cc1 | CC(=O)C(O)c1ccc(C)cc1 | -7.9 | -8.4 |
| C=C1C=CC(C(O)C(C)=O)C=C1 | CC(=O)C(O)c1ccc(C)cc1 | -27.5 | -28.9 |
| C=C1C=CC(C(=O)C(C)O)C=C1 | CC(=O)C(O)c1ccc(C)cc1 | -29.9 | -31.3 |
| C=C(O)C(O)c1ccc(C)cc1 | CC(=O)C(O)c1ccc(C)cc1 | -14.2 | -14.6 |
| CC(=O)C(=O)C1=CCC(=N)CC1 | CC(=O)C(O)c1ccc(N)cc1 | -21.7 | -21.4 |
| CC(=O)C(=O)C1=CC=C(N)CC1 | CC(=O)C(O)c1ccc(N)cc1 | -17.0 | -16.6 |
| CC(=O)C(O)C1=CCC(=N)C=C1 | CC(=O)C(O)c1ccc(N)cc1 | -26.2 | -26.0 |
| C=C(O)C(O)c1ccc(N)cc1 | CC(=O)C(O)c1ccc(N)cc1 | -14.2 | -14.9 |